# Cup cut from germanium, Ge62H80, heated, 1.5 ps at each temperature, computed

| temperature (K) | bonds left from before heating | pieces | outcome |
| --- | --- | --- | --- |
| 300 | 100% | 1 | holds its shape |
| 700 | 100% | 1 | holds its shape |
| 1100 | 100% | 1 | holds its shape |
| 1600 | 100% | 1 | holds its shape |
| 2200 | 90% | 4 | breaks up |

Pieces at the end of 2200 K: Ge62H74 and 3 H2

* * *

# Dog cut from silver chloride, Ag25Cl25

Root-mean-square spreads of the atoms along three axes (Å): as cut 6.4 × 3.1 × 2.0, relaxed 4.4 × 2.4 × 2.1

Energy released: 16.8 eV, ±2%

As cut (Å):
Ag -10.82 -0.01 0.02
Ag -8.10 -2.70 -5.38
Cl -8.11 -2.69 -2.66
Ag -8.12 -2.74 -0.00
Ag -8.12 -0.02 -2.71
Cl -8.12 -0.01 -0.06
Cl -8.08 2.70 -8.10
Ag -8.09 2.68 -5.43
Cl -8.10 2.73 -2.71
Ag -8.07 2.72 0.01
Cl -5.39 -2.72 -0.00
Cl -5.37 0.00 -2.74
Ag -5.40 -0.01 0.02
Ag -5.41 2.71 -2.68
Cl -5.44 2.70 0.04
Ag -2.71 -2.70 -0.00
Ag -2.70 -0.05 -2.72
Cl -2.68 -0.01 -0.02
Cl -2.70 2.70 -2.72
Ag -2.72 2.69 0.01
Cl 0.02 -2.74 -0.02
Cl 0.00 -0.01 -2.69
Ag 0.02 -0.01 -0.01
Ag 0.01 2.69 -2.71
Cl 0.03 2.68 0.01
Ag 2.75 -2.68 0.01
Ag 2.71 0.03 -2.67
Cl 2.72 0.00 -0.02
Cl 2.67 2.74 -2.70
Ag 2.72 2.69 -0.01
Ag 5.39 -2.69 -8.06
Cl 5.40 -2.67 -5.41
Ag 5.42 -2.68 -2.72
Cl 5.42 -2.68 -0.02
Cl 5.40 0.03 -2.71
Ag 5.42 -0.00 -0.00
Ag 5.37 2.70 -8.10
Cl 5.40 2.71 -5.38
Ag 5.39 2.72 -2.69
Cl 5.40 2.70 -0.03
Ag 8.07 0.01 -2.68
Cl 8.07 -0.01 -0.01
Ag 8.06 0.01 2.71
Cl 8.12 -0.01 5.37
Cl 8.11 2.71 -8.10
Ag 8.09 2.72 -5.40
Cl 8.10 2.74 -2.73
Cl 10.81 -0.05 2.71
Ag 10.76 0.04 5.42
Cl 10.81 2.69 5.35

Relaxed (Å):
Ag (-4.41, -2.26, -0.19); Ag (-6.45, -3.11, -2.12); Cl (-4.41, -4.25, -1.65); Ag (-2.35, -2.36, -2.33); Ag (-4.68, -0.52, -2.40); Cl (-4.16, -1.25, 2.07); Cl (-8.64, -2.29, -2.42); Ag (-7.47, -0.33, -2.97); Cl (-6.09, 1.45, -3.64); Ag (-4.54, 0.47, 0.19); Cl (-0.67, -2.75, -0.60); Cl (-3.35, -1.46, -4.37); Ag (-1.95, -0.99, 0.85); Ag (-4.29, 2.38, -2.02); Cl (-4.93, 2.94, 0.39); Ag (0.38, -1.02, -2.21); Ag (-2.29, 0.76, -3.76); Cl (-1.54, 0.93, -0.99); Cl (-2.55, 3.28, -3.60); Ag (-2.57, 3.34, 0.40); Cl (-0.09, -0.10, 2.44); Cl (0.16, 0.19, -4.44); Ag (0.65, 1.65, 0.75); Ag (-0.63, 3.50, -2.03); Cl (-0.32, 4.11, 0.46); Ag (1.52, -1.69, 1.70); Ag (1.52, 2.01, -3.55); Cl (2.27, 0.51, -1.06); Cl (1.75, 4.36, -2.86); Ag (2.52, 3.50, -0.70); Ag (3.19, -0.98, -3.70); Cl (1.94, -3.06, -3.53); Ag (2.42, -3.27, -1.22); Cl (3.03, -3.44, 1.06); Cl (3.93, 1.22, -4.50); Ag (4.12, -1.08, 0.14); Ag (5.93, 3.02, -6.16); Cl (4.92, 4.97, -5.28); Ag (4.65, 4.03, -3.10); Cl (5.36, 3.15, -0.91); Ag (5.77, 1.29, -2.84); Cl (5.40, -1.59, -1.98); Ag (6.85, -0.19, -0.59); Cl (2.92, 3.03, 1.68); Cl (7.19, 1.26, -7.14); Ag (7.82, 1.04, -4.90); Cl (8.28, 1.02, -2.59); Cl (4.15, -0.06, 2.45); Ag (4.94, 1.84, 1.24); Cl (7.20, 1.14, 1.38)

* * *

# Snowman cut from silicon carbide, C20H38Si19, heated, 1.5 ps at each temperature

{"temperature (K)": "300", "bonds left from before heating": "100%", "pieces": "1", "outcome": "holds its shape"}
{"temperature (K)": "700", "bonds left from before heating": "100%", "pieces": "1", "outcome": "holds its shape"}
{"temperature (K)": "1100", "bonds left from before heating": "100%", "pieces": "1", "outcome": "holds its shape"}
{"temperature (K)": "1600", "bonds left from before heating": "100%", "pieces": "1", "outcome": "holds its shape"}
{"temperature (K)": "2200", "bonds left from before heating": "100%", "pieces": "1", "outcome": "holds its shape"}

* * *

# Tree cut from diamond, C17H26, heated, 1.5 ps at each temperature

| temperature (K) | bonds left from before heating | pieces | outcome |
| --- | --- | --- | --- |
| 300 | 100% | 1 | bends but holds |
| 700 | 100% | 1 | bends but holds |
| 1100 | 100% | 1 | bends but holds |
| 1600 | 100% | 1 | bends but holds |
| 2200 | 100% | 1 | bends but holds |

Relaxed (Å):
C -2.57 -2.43 4.96
C -1.20 -3.07 5.31
C -2.50 -1.12 4.13
C -1.21 -2.35 7.74
C -1.20 2.32 3.22
C -0.34 -2.54 6.50
C -1.19 -0.42 4.46
C -1.71 -0.90 7.67
C -0.62 1.15 2.45
C -1.07 0.61 5.63
C -0.28 2.71 4.38
C -0.19 0.03 3.40
C -0.62 -0.12 6.91
C 0.12 1.49 5.21
C 0.44 -1.17 6.50
C 0.91 0.46 4.39
C 1.37 -0.72 5.31
H -3.14 -3.17 4.40
H -3.13 -2.27 5.88
H -0.59 -3.13 4.40
H -1.41 -4.11 5.58
H -2.49 -1.39 3.07
H -3.38 -0.51 4.29
H -2.02 -3.08 7.80
H -0.60 -2.48 8.64
H -1.36 3.18 2.56
H -2.17 2.04 3.62
H 0.40 -3.33 6.67
H -0.62 -1.25 4.81
H -2.66 -0.83 7.14
H -1.88 -0.48 8.66
H -1.36 0.76 1.74
H 0.24 1.47 1.86
H -1.98 1.19 5.80
H -0.77 3.44 5.02
H 0.63 3.18 3.99
H 0.13 -0.84 2.81
H -0.18 0.62 7.57
H 0.69 1.82 6.08
H 1.11 -1.29 7.36
H 1.79 0.88 3.90
H 2.32 -0.41 5.75
H 1.59 -1.59 4.68